**Geometry of C=C/C=C(\CC(C)=O)C(N)=O, C8H11NO2, computed (isolated molecules, Å, at the energy minimum)**

22
C=C/C=C(\CC(C)=O)C(N)=O C8H11NO2
H 1.49 -1.19 1.01
H 3.26 2.63 0.62
C -0.63 -1.49 1.03
H -2.13 0.00 0.87
C 0.74 -1.72 1.61
C -0.59 0.41 -0.57
H 0.71 1.40 -1.82
O -1.36 -2.41 0.73
N -2.38 -0.89 -1.59
H -2.34 -1.53 -0.80
H -2.84 -1.21 -2.42
H 0.78 -1.30 2.62
C 1.46 1.61 0.20
C 2.57 2.28 -0.13
C 0.51 1.14 -0.79
H 0.97 -2.78 1.64
H 2.80 2.49 -1.17
H 1.26 1.42 1.25
O -1.22 0.57 -2.86
H -0.62 0.58 1.56
C -1.41 0.04 -1.78
C -1.05 -0.05 0.80

Rotational constants (GHz): 1.203, 0.946, 0.570